**Computed tautomeric equilibria (isolated molecules, 298.15 K, ±0.3 kcal/mol)**

tautomer A	tautomer B	ΔH (A to B) (kcal/mol)	ΔG (A to B) (kcal/mol)
Nc1cnc[nH]1	Nc1c[nH]cn1	-2.4	-1.8